Computed bond lengths and angles of N#CC[C@H]1C=CCC[C@@H]1[C@@H]1CO1 (gas phase, atoms numbered as in the SMILES, hydrogens last):

bond	length (Å)
N1#C2	1.156
C2-C3	1.463
C3-C4	1.538
C4-C5	1.505
C5=C6	1.334
C6-C7	1.500
C7-C8	1.523
C8-C9	1.526
C9-C10	1.502
C10-C11	1.464
C11-O12	1.430
C9-C4	1.530
O12-C10	1.427
C3-H13	1.090
C3-H14	1.090
C4-H15	1.097
C5-H16	1.085
C6-H17	1.083
C7-H18	1.094
C7-H19	1.091
C8-H20	1.090
C8-H21	1.094
C9-H22	1.095
C10-H23	1.088
C11-H24	1.083
C11-H25	1.084

angle	value (degrees)
N1-C2-C3	178.6
C2-C3-C4	112.3
C3-C4-C5	110.6
C3-C4-C9	112.3
C5-C4-C9	111.2
C4-C5-C6	123.7
C5-C6-C7	123.2
C6-C7-C8	111.4
C7-C8-C9	110.5
C8-C9-C10	110.9
C8-C9-C4	109.9
C10-C9-C4	111.3
C9-C10-C11	122.2
C9-C10-O12	115.7